Reaction thermochemistry (calculated, gas phase, 298.15 K, machine-learned potential, ±0.03 eV):

reaction: type, ΔH (eV)
c1nc2nnncc2s1 + ClCl = Clc1nnnc2ncsc12 + Cl: chlorination of the aromatic ring, -1.271
c1nc2nnncc2s1 + ClCl = Clc1nc2nnncc2s1 + Cl: chlorination of the aromatic ring, -1.157
c1nc2nnncc2s1 + O[N+](=O)[O-] = O=[N+]([O-])c1nc2nnncc2s1 + O: nitration of the aromatic ring with nitric acid, -0.859
c1nc2nnncc2s1 + O[N+](=O)[O-] = O=[N+]([O-])c1nnnc2ncsc12 + O: nitration of the aromatic ring with nitric acid, -1.052
CC1C(=O)OCC1CF + ClCl = CC1(Cl)C(=O)OCC1CF + Cl: chlorination of a saturated carbon, -1.206
CC1C(=O)OCC1CF + C = CC1COC(=O)C1C + CF: exchange of groups with methane, 0.204
CC1C(=O)OCC1CF + ClCl = O=C1OCC(CF)C1CCl + Cl: chlorination of a saturated carbon, -1.190
COOC(=O)CCO = C=CC(=O)OOC + O: loss of water, 0.460
COOC(=O)CCO + C = CCO + COOC(C)=O: exchange of groups with methane, 0.187
COOC(=O)CCO + C = CCC(=O)OOC + CO: exchange of groups with methane, 0.311
COOC(=O)CCO + [H][H] = CO + O=C(O)CCO: reduction of the peroxide with hydrogen, -3.202
CCOC(=O)C(C)N + C = CC + CCOC(=O)CN: exchange of groups with methane, 0.217
CCOC(=O)C(C)N + ClCl = CC(N)C(=O)OCCCl + Cl: chlorination of a saturated carbon, -1.183
CCOC(=O)C(C)N + ClCl = CC(Cl)OC(=O)C(C)N + Cl: chlorination of a saturated carbon, -1.284
CCOC(=O)C(C)N + O = CC(N)C(=O)O + CCO: hydrolysis of the C(=O)-O bond, 0.208